## Tautomers (calculated, isolated molecules, 298.15 K, ±0.018 eV)

tautomer A,tautomer B,ΔH (A to B) (eV),ΔG (A to B) (eV)
CCOC(=O)C(N)OC,CCOC(O)=C(N)OC,1.177,1.161
CCOC(=O)C(N)OC,CCOC(O)C(=N)OC,0.472,0.471
CCOC(=O)C(N)S,CCOC(O)C(=N)S,0.717,0.723
CCOC(=O)C(N)S,CCOC(O)C(N)=S,0.334,0.363
CCOC(=O)C(N)S,CCOC(O)=C(N)S,1.017,0.991
CCOC(=O)C(N)SC,CCOC(O)C(=N)SC,0.762,0.758
CCOC(=O)C(N)SC,CCOC(O)=C(N)SC,0.988,0.963
COC(=O)C(N)C(C)=O,COC(O)C(=N)C(C)=O,0.872,0.883
COC(=O)C(N)C(C)=O,C=C(O)C(N)C(=O)OC,0.427,0.465
COC(=O)C(N)C(C)=O,C=C(O)C(=N)C(O)OC,1.219,1.276
COC(=O)C(N)C(C)=O,COC(O)=C(N)C(C)=O,0.599,0.613
COC(=O)C(N)C(C)C,COC(O)C(=N)C(C)C,0.832,0.846
COC(=O)C(N)C(C)C,COC(O)=C(N)C(C)C,1.147,1.132
COC(=O)C(N)C(C)C,COC(O)C(N)=C(C)C,0.977,0.958
COC(=O)C(N)C=O,COC(=O)C(=N)CO,0.134,0.149
COC(=O)C(N)C=O,COC(O)=C(N)C=O,0.537,0.549
COC(=O)C(N)C=O,COC(O)C(=N)C=O,0.923,0.934
COC(=O)C(N)C=O,COC(=O)C(N)=CO,-0.071,-0.065
COC(=O)C(N)N,COC(O)C(=N)N,0.359,0.382
COC(=O)C(N)N,COC(O)=C(N)N,1.019,1.016
COC(=O)C(N)N(C)C,COC(O)=C(N)N(C)C,1.027,0.994
COC(=O)C(N)N(C)C,COC(O)C(=N)N(C)C,0.461,0.456